Relaxed molecules: calculated positions (bohr); atoms in the order of the SMILES, hydrogens last

C/C(=C/c1ccc(Cl)cc1)CCO

C1: at (5.499, -1.004, 1.607)
C2: at (2.899, -0.681, 0.511)
C3: at (0.865, -0.752, 2.028)
C4: at (-1.834, -0.595, 1.356)
C5: at (-3.517, -2.189, 2.631)
C6: at (-6.085, -2.179, 2.105)
C7: at (-7.003, -0.521, 0.290)
Cl8: at (-10.207, -0.484, -0.384)
C9: at (-5.395, 1.121, -0.969)
C10: at (-2.824, 1.083, -0.430)
C11: at (2.801, -0.346, -2.307)
C12: at (3.791, 2.237, -3.133)
O13: at (2.400, 4.263, -2.065)
H14: at (6.708, 0.612, 1.178)
H15: at (5.432, -1.229, 3.649)
H16: at (6.416, -2.663, 0.794)
H17: at (1.214, -1.117, 4.018)
H18: at (-2.793, -3.477, 4.047)
H19: at (-7.365, -3.430, 3.086)
H20: at (-6.148, 2.430, -2.341)
H21: at (-1.594, 2.406, -1.382)
H22: at (0.888, -0.609, -3.016)
H23: at (3.999, -1.784, -3.185)
H24: at (5.796, 2.412, -2.659)
H25: at (3.611, 2.440, -5.170)
H26: at (2.443, 4.063, -0.259)

Bonds of each atom but hydrogen, with their lengths:
C1: C2 2.840, H14 2.063, H15 2.055, H16 2.063
C2: C1 2.840, C3 2.538, C11 2.840
C3: C2 2.538, C4 2.786, H17 2.053
C4: C3 2.786, C5 2.646, C10 2.643
C5: C4 2.646, C6 2.621, H18 2.047
C6: C5 2.621, C7 2.624, H19 2.041
C7: C6 2.624, Cl8 3.274, C9 2.620
Cl8: C7 3.274
C9: C7 2.620, C10 2.627, H20 2.040
C10: C4 2.643, C9 2.627, H21 2.042
C11: C2 2.840, C12 2.887, H22 2.057, H23 2.067
C12: C11 2.887, O13 2.680, H24 2.068, H25 2.055
O13: C12 2.680, H26 1.818

Angles: C1–C2–C3 120°, C1–C2–C11 115°, C3–C2–C11 125°, C2–C3–C4 129°, C3–C4–C5 118°, C3–C4–C10 124°, C5–C4–C10 118°, C4–C5–C6 122°, C5–C6–C7 119°, C6–C7–Cl8 119°, C6–C7–C9 121°, Cl8–C7–C9 120°, C7–C9–C10 120°, C4–C10–C9 121°, C2–C11–C12 112°, C11–C12–O13 113°

C2=C3 Z: C11 and C4 on the same side

NC(=O)/C=N\CC(F)F

N1: at (-0.318, -3.665, -0.482)
C2: at (-2.025, -2.747, 1.180)
O3: at (-4.121, -3.630, 1.500)
C4: at (-1.188, -0.529, 2.776)
N5: at (-0.516, 1.665, 2.069)
C6: at (-0.376, 2.261, -0.603)
C7: at (2.352, 2.694, -1.289)
F8: at (3.652, 0.460, -1.129)
F9: at (2.521, 3.474, -3.717)
H10: at (1.384, -2.859, -0.708)
H11: at (-0.802, -5.170, -1.532)
H12: at (-1.339, -0.870, 4.794)
H13: at (-1.152, 0.832, -1.874)
H14: at (-1.376, 4.035, -0.908)
H15: at (3.304, 4.050, -0.074)

Bonds of each atom but hydrogen, with their lengths:
N1: C2 2.553, H10 1.897, H11 1.898
C2: N1 2.553, O3 2.297, C4 2.858
O3: C2 2.297
C4: C2 2.858, N5 2.401, H12 2.052
N5: C4 2.401, C6 2.741
C6: N5 2.741, C7 2.846, H13 2.064, H14 2.059
C7: C6 2.846, F8 2.590, F9 2.556, H15 2.055
F8: C7 2.590
F9: C7 2.556

Angles: N1–C2–O3 124°, N1–C2–C4 117°, O3–C2–C4 119°, C2–C4–N5 129°, C4–N5–C6 120°, N5–C6–C7 108°, C6–C7–F8 110°, C6–C7–F9 110°, F8–C7–F9 107°

C4=N5 Z: C2 and C6 on the same side

COCCSCCF

C1: at (-3.412, 1.064, 2.760)
O2: at (-1.777, 1.197, 0.660)
C3: at (-2.659, -0.285, -1.371)
C4: at (-0.797, -0.089, -3.526)
S5: at (2.156, -1.749, -3.118)
C6: at (3.778, 0.158, -0.783)
C7: at (3.680, -1.089, 1.782)
F8: at (5.003, 0.385, 3.512)
H9: at (-5.319, 1.687, 2.256)
H10: at (-2.654, 2.305, 4.206)
H11: at (-3.522, -0.863, 3.500)
H12: at (-4.513, 0.415, -1.990)
H13: at (-2.877, -2.260, -0.788)
H14: at (-0.414, 1.891, -3.943)
H15: at (-1.627, -0.939, -5.210)
H16: at (5.733, 0.352, -1.396)
H17: at (2.909, 2.017, -0.715)
H18: at (4.568, -2.945, 1.734)
H19: at (1.742, -1.252, 2.436)

Bonds of each atom but hydrogen, with their lengths:
C1: O2 2.665, H9 2.069, H10 2.051, H11 2.067
O2: C1 2.665, C3 2.664
C3: O2 2.664, C4 2.855, H12 2.076, H13 2.071
C4: C3 2.855, S5 3.412, H14 2.059, H15 2.061
S5: C4 3.412, C6 3.423
C6: S5 3.423, C7 2.854, H16 2.058, H17 2.053
C7: C6 2.854, F8 2.630, H18 2.058, H19 2.052
F8: C7 2.630

Angles: C1–O2–C3 112°, O2–C3–C4 109°, C3–C4–S5 116°, C4–S5–C6 103°, S5–C6–C7 111°, C6–C7–F8 109°

O=C(O)/C=N\CS

O1: at (2.299, 0.589, -1.756)
C2: at (0.839, -1.136, -2.024)
O3: at (0.885, -2.705, -4.019)
C4: at (-1.224, -1.896, -0.233)
N5: at (-2.178, -0.576, 1.529)
C6: at (-1.361, 2.009, 1.981)
S7: at (1.135, 2.137, 4.310)
H8: at (2.251, -2.149, -5.095)
H9: at (-1.940, -3.797, -0.510)
H10: at (-0.745, 2.992, 0.286)
H11: at (-2.943, 3.003, 2.832)
H12: at (2.983, 1.533, 2.694)

Bonds of each atom but hydrogen, with their lengths:
O1: C2 2.276
C2: O1 2.276, O3 2.538, C4 2.836
O3: C2 2.538, H8 1.826
C4: C2 2.836, N5 2.399, H9 2.050
N5: C4 2.399, C6 2.748
C6: N5 2.748, S7 3.416, H10 2.054, H11 2.053
S7: C6 3.416, H12 2.528

Angles: O1–C2–O3 123°, O1–C2–C4 127°, O3–C2–C4 110°, C2–C4–N5 127°, C4–N5–C6 121°, N5–C6–S7 111°

C4=N5 Z: C2 and C6 on the same side

C#CCC(=O)O[C@H](C)CP(C)C

C1: at (1.925, 7.832, 2.337)
C2: at (2.646, 5.988, 3.458)
C3: at (3.484, 3.751, 4.840)
C4: at (1.854, 1.467, 4.256)
O5: at (0.522, 0.429, 5.778)
O6: at (2.109, 0.778, 1.842)
C7: at (0.569, -1.340, 1.015)
C8: at (1.888, -3.782, 1.699)
C9: at (0.204, -0.971, -1.802)
P10: at (-2.109, -3.194, -3.184)
C11: at (-5.043, -1.692, -2.089)
C12: at (-2.059, -1.980, -6.431)
H13: at (1.294, 9.462, 1.352)
H14: at (5.431, 3.314, 4.324)
H15: at (3.390, 4.081, 6.865)
H16: at (-1.227, -1.200, 2.014)
H17: at (0.789, -5.386, 1.027)
H18: at (2.105, -3.933, 3.738)
H19: at (3.745, -3.847, 0.811)
H20: at (-0.406, 0.970, -2.162)
H21: at (2.009, -1.253, -2.766)
H22: at (-5.054, 0.335, -2.477)
H23: at (-6.643, -2.566, -3.042)
H24: at (-5.284, -1.988, -0.066)
H25: at (-0.276, -2.477, -7.331)
H26: at (-3.577, -2.862, -7.507)
H27: at (-2.297, 0.068, -6.493)

Bonds of each atom but hydrogen, with their lengths:
C1: C2 2.275, H13 2.006
C2: C1 2.275, C3 2.760
C3: C2 2.760, C4 2.866, H14 2.061, H15 2.054
C4: C3 2.866, O5 2.273, O6 2.523
O5: C4 2.273
O6: C4 2.523, C7 2.746
C7: O6 2.746, C8 2.858, C9 2.864, H16 2.060
C8: C7 2.858, H17 2.057, H18 2.056, H19 2.059
C9: C7 2.864, P10 3.493, H20 2.066, H21 2.066
P10: C9 3.493, C11 3.473, C12 3.467
C11: P10 3.473, H22 2.064, H23 2.057, H24 2.059
C12: P10 3.467, H25 2.058, H26 2.059, H27 2.063

Angles: C1–C2–C3 179°, C2–C3–C4 112°, C3–C4–O5 124°, C3–C4–O6 111°, O5–C4–O6 125°, C4–O6–C7 116°, O6–C7–C8 109°, O6–C7–C9 106°, C8–C7–C9 114°, C7–C9–P10 113°, C9–P10–C11 99°, C9–P10–C12 98°, C11–P10–C12 99°

C7 [C@H]: H16, C8, C9 anticlockwise seen from O6

N#C[C@](O)(Cl)CCO

N1: at (-2.413, 3.145, 5.372)
C2: at (-1.363, 1.825, 3.984)
C3: at (-0.084, 0.228, 2.097)
O4: at (-0.834, -2.221, 2.468)
Cl5: at (3.297, 0.589, 2.733)
C6: at (-0.626, 1.222, -0.563)
C7: at (0.813, -0.148, -2.618)
O8: at (0.138, -2.764, -2.505)
H9: at (-0.486, -3.120, 0.906)
H10: at (-2.654, 1.009, -0.867)
H11: at (-0.167, 3.225, -0.638)
H12: at (0.289, 0.644, -4.448)
H13: at (2.840, 0.081, -2.343)
H14: at (1.247, -3.711, -3.577)

Bonds of each atom but hydrogen, with their lengths:
N1: C2 2.184
C2: N1 2.184, C3 2.783
C3: C2 2.783, O4 2.588, Cl5 3.459, C6 2.891
O4: C3 2.588, H9 1.836
Cl5: C3 3.459
C6: C3 2.891, C7 2.858, H10 2.062, H11 2.056
C7: C6 2.858, O8 2.704, H12 2.062, H13 2.058
O8: C7 2.704, H14 1.810

Angles: N1–C2–C3 177°, C2–C3–O4 108°, C2–C3–Cl5 105°, C2–C3–C6 110°, O4–C3–Cl5 111°, O4–C3–C6 114°, Cl5–C3–C6 108°, C3–C6–C7 114°, C6–C7–O8 108°